Computed bonds broken and formed (gas phase, 298.15 K, bond dissociation enthalpies in kcal/mol, machine-learned potential, ±0.5 kcal/mol)

CC(=O)OCN=CN + ClCl (chlorine) → CC(=O)OCl + NC=NCCl
Broken: O-C in CC(=O)OCN=CN 80.5, Cl-Cl in ClCl (chlorine) 57.8
Formed: O-Cl in CC(=O)OCl 47.0, C-Cl in NC=NCCl 73.7
ΔH = 138.3 - 120.7 = 17.6 kcal/mol